Proton affinities (calculated, isolated molecules, 298.15 K, from a machine-learned potential, ±0.4 kcal/mol):

**N#CC(Cl)C[SiH3]**

ion formed: atom, proton affinity (kcal/mol)
[NH+]#CC(Cl)C[SiH3]: N, 184.2

**N#CC(F)CC(=O)O**

[NH+]#CC(F)CC(=O)O: N, 184.1
N#CC(F)CC(O)=[OH+]: O, 182.6
N#CC(F)CC(=O)[OH2+]: O, 165.1